Bond lengths and angles (calculated, isolated molecules, atoms numbered as in the SMILES, hydrogens last):

C#C[C@@H]1N[C@H](B(O)O)CC[C@@H]1O[C@@H]1CCCN1

bond,length (Å)
C1#C2,1.205
C2-C3,1.463
C3-N4,1.464
N4-C5,1.468
C5-B6,1.589
B6-O7,1.363
B6-O8,1.354
C5-C9,1.535
C9-C10,1.523
C10-C11,1.525
C11-O12,1.415
O12-C13,1.415
C13-C14,1.541
C14-C15,1.537
C15-C16,1.530
C16-N17,1.467
C11-C3,1.529
N17-C13,1.455
C1-H18,1.061
C3-H19,1.102
N4-H20,1.013
C5-H21,1.105
O7-H22,0.956
O8-H23,0.964
C9-H24,1.092
C9-H25,1.092
C10-H26,1.094
C10-H27,1.091
C11-H28,1.092
C13-H29,1.094
C14-H30,1.088
C14-H31,1.088
C15-H32,1.091
C15-H33,1.089
C16-H34,1.088
C16-H35,1.090
N17-H36,1.012

angle,value (degrees)
C1-C2-C3,178.1
C2-C3-N4,109.8
C2-C3-C11,111.9
N4-C3-C11,110.4
C3-N4-C5,113.1
N4-C5-B6,108.6
N4-C5-C9,108.5
B6-C5-C9,108.8
C5-B6-O7,123.4
C5-B6-O8,119.4
O7-B6-O8,117.1
C5-C9-C10,111.2
C9-C10-C11,110.8
C10-C11-O12,111.3

C#C[C@@H]1N[C@@H](/C=C/c2cnn[nH]2)[C@H]2[C@H](CCC[C@@H]2OCC)[C@@H](Br)N1

bond,length (Å)
C1#C2,1.204
C2-C3,1.471
C3-N4,1.443
N4-C5,1.454
C5-C6,1.503
C6=C7,1.337
C7-C8,1.450
C8:C9,1.377
C9:N10,1.360
N10:N11,1.301
N11:N12,1.344
C5-C13,1.563
C13-C14,1.539
C14-C15,1.533
C15-C16,1.526
C16-C17,1.525
C17-C18,1.523
C18-O19,1.420
O19-C20,1.417
C20-C21,1.509
C14-C22,1.536
C22-Br23,2.054
C22-N24,1.398
N24-C3,1.466
N12:C8,1.354
C18-C13,1.524
C1-H25,1.062
C3-H26,1.095
N4-H27,1.009
C5-H28,1.093
C6-H29,1.084
C7-H30,1.081
C9-H31,1.075
N12-H32,1.004
C13-H33,1.097
C14-H34,1.089
C15-H35,1.093
C15-H36,1.091
C16-H37,1.094
C16-H38,1.090
C17-H39,1.091
C17-H40,1.094
C18-H41,1.099
C20-H42,1.096
C20-H43,1.094
C21-H44,1.089
C21-H45,1.089
C21-H46,1.088
C22-H47,1.084
N24-H48,1.010

angle,value (degrees)
C1-C2-C3,179.1
C2-C3-N4,111.1
C2-C3-N24,106.9
N4-C3-N24,112.5
C3-N4-C5,114.1
N4-C5-C6,111.0
N4-C5-C13,114.8
C6-C5-C13,109.8
C5-C6-C7,125.0
C6-C7-C8,124.6
C7-C8-C9,131.5
C7-C8-N12,125.8
C9-C8-N12,102.7
C8-C9-N10,109.4

C#C[C@@H]1N[C@H](Br)[C@@H]2CCC[C@@H](OCC)[C@H]2[C@@H](/C=C/c2cnn[nH]2)N1

bond,length (Å)
C1#C2,1.204
C2-C3,1.466
C3-N4,1.457
N4-C5,1.420
C5-Br6,1.986
C5-C7,1.531
C7-C8,1.527
C8-C9,1.526
C9-C10,1.523
C10-C11,1.526
C11-O12,1.421
O12-C13,1.416
C13-C14,1.510
C11-C15,1.528
C15-C16,1.551
C16-C17,1.505
C17=C18,1.338
C18-C19,1.449
C19:C20,1.377
C20:N21,1.360
N21:N22,1.301
N22:N23,1.343
C16-N24,1.464
N24-C3,1.463
C15-C7,1.542
N23:C19,1.355
C1-H25,1.062
C3-H26,1.092
N4-H27,1.010
C5-H28,1.086
C7-H29,1.093
C8-H30,1.096
C8-H31,1.088
C9-H32,1.093
C9-H33,1.090
C10-H34,1.094
C10-H35,1.090
C11-H36,1.099
C13-H37,1.096
C13-H38,1.094
C14-H39,1.089
C14-H40,1.089
C14-H41,1.089
C15-H42,1.096
C16-H43,1.096
C17-H44,1.084
C18-H45,1.083
C20-H46,1.075
N23-H47,1.004
N24-H48,1.011

angle,value (degrees)
C1-C2-C3,177.7
C2-C3-N4,109.1
C2-C3-N24,107.3
N4-C3-N24,118.6
C3-N4-C5,113.9
N4-C5-Br6,110.6
N4-C5-C7,116.9
Br6-C5-C7,110.7
C5-C7-C8,116.5
C5-C7-C15,109.1
C8-C7-C15,108.2
C7-C8-C9,110.2
C8-C9-C10,111.7
C9-C10-C11,111.5

C#C[C@@H]1N[C@](C#N)(CC)OC[C@@H]1C=O

bond,length (Å)
C1#C2,1.205
C2-C3,1.462
C3-N4,1.465
N4-C5,1.452
C5-C6,1.503
C6#N7,1.157
C5-C8,1.521
C8-C9,1.520
C5-O10,1.400
O10-C11,1.426
C11-C12,1.521
C12-C13,1.520
C13=O14,1.206
C12-C3,1.530
C1-H15,1.062
C3-H16,1.099
N4-H17,1.012
C8-H18,1.089
C8-H19,1.092
C9-H20,1.089
C9-H21,1.088
C9-H22,1.087
C11-H23,1.094
C11-H24,1.085
C12-H25,1.093
C13-H26,1.100

angle,value (degrees)
C1-C2-C3,179.3
C2-C3-N4,110.0
C2-C3-C12,112.9
N4-C3-C12,106.2
C3-N4-C5,112.6
N4-C5-C6,110.6
N4-C5-C8,109.7
N4-C5-O10,109.8
C6-C5-C8,109.9
C6-C5-O10,108.9
C8-C5-O10,107.8
C5-C6-N7,177.2
C5-C8-C9,113.3
C5-O10-C11,113.8

C#C[C@@H]1N[C@](C#N)(CC)OC[C@H]1C=O

bond,length (Å)
C1#C2,1.204
C2-C3,1.462
C3-N4,1.465
N4-C5,1.443
C5-C6,1.492
C6#N7,1.156
C5-C8,1.523
C8-C9,1.520
C5-O10,1.416
O10-C11,1.425
C11-C12,1.519
C12-C13,1.508
C13=O14,1.208
C12-C3,1.544
C1-H15,1.062
C3-H16,1.095
N4-H17,1.014
C8-H18,1.089
C8-H19,1.092
C9-H20,1.087
C9-H21,1.088
C9-H22,1.089
C11-H23,1.094
C11-H24,1.085
C12-H25,1.096
C13-H26,1.103

angle,value (degrees)
C1-C2-C3,177.6
C2-C3-N4,109.5
C2-C3-C12,111.7
N4-C3-C12,111.1
C3-N4-C5,113.1
N4-C5-C6,107.6
N4-C5-C8,110.5
N4-C5-O10,113.9
C6-C5-C8,109.9
C6-C5-O10,108.7
C8-C5-O10,106.2
C5-C6-N7,178.7
C5-C8-C9,114.0
C5-O10-C11,113.1

C#C[C@@H]1N[C@@](C)(OC(F)(F)F)N(C)[C@@H]1Cl

bond,length (Å)
C1#C2,1.204
C2-C3,1.454
C3-N4,1.469
N4-C5,1.440
C5-C6,1.515
C5-O7,1.459
O7-C8,1.339
C8-F9,1.334
C8-F10,1.327
C8-F11,1.340
C5-N12,1.446
N12-C13,1.448
N12-C14,1.403
C14-Cl15,1.849
C14-C3,1.530
C1-H16,1.062
C3-H17,1.091
N4-H18,1.010
C6-H19,1.088
C6-H20,1.088
C6-H21,1.086
C13-H22,1.086
C13-H23,1.088
C13-H24,1.093
C14-H25,1.085

angle,value (degrees)
C1-C2-C3,178.2
C2-C3-N4,112.3
C2-C3-C14,116.8
N4-C3-C14,103.0
C3-N4-C5,108.1
N4-C5-C6,112.1
N4-C5-O7,112.2
N4-C5-N12,104.9
C6-C5-O7,102.0
C6-C5-N12,116.3
O7-C5-N12,109.6
C5-O7-C8,121.3
O7-C8-F9,114.3
O7-C8-F10,107.8